## Conformers, calculated (isolated molecules, atoms numbered as in the SMILES, hydrogens last, ±0.1 kcal/mol)

### COC(=O)c1cccc2ccc(CN)cc12

conformer	shape	energy above the lowest (kcal/mol)
1	C1-O2-C3-O4 -1°; O2-C3-C5-C6 -22°; C11-C12-C13-N14 -52°; C12-C13-N14-H27 -66°	0.00
2	C1-O2-C3-O4 2°; O2-C3-C5-C6 19°; C11-C12-C13-N14 -52°; C12-C13-N14-H27 -66°	0.05
3	C1-O2-C3-O4 -2°; O2-C3-C5-C6 -21°; C11-C12-C13-N14 -78°; C12-C13-N14-H27 -57°	0.28
4	C1-O2-C3-O4 -1°; O2-C3-C5-C6 151°; C11-C12-C13-N14 -52°; C12-C13-N14-H27 177°	1.37
5	C1-O2-C3-O4 0°; O2-C3-C5-C6 151°; C11-C12-C13-N14 -76°; C12-C13-N14-H27 -55°	1.57

### COC(=O)c1cccc2ccc(N(C)C)cc12

conformer	shape	energy above the lowest (kcal/mol)
1	C1-O2-C3-O4 -1°; O2-C3-C5-C6 -17°; C11-C12-N13-C14 -177°	0.00
2	C1-O2-C3-O4 -1°; O2-C3-C5-C6 -14°; C11-C12-N13-C14 -171°	0.02
3	C1-O2-C3-O4 0°; O2-C3-C5-C6 -152°; C11-C12-N13-C14 169°	1.73

### COC(=O)c1cccc2ccc(NC(C)=O)cc12

conformer	shape	energy above the lowest (kcal/mol)
1	C1-O2-C3-O4 -1°; O2-C3-C5-C6 -14°; C11-C12-N13-C14 6°; C12-N13-C14-C15 176°	0.00
2	C1-O2-C3-O4 3°; O2-C3-C5-C6 -151°; C11-C12-N13-C14 174°; C12-N13-C14-C15 -176°	1.62
3	C1-O2-C3-O4 -1°; O2-C3-C5-C6 -29°; C11-C12-N13-C14 171°; C12-N13-C14-C15 179°	1.97
4	C1-O2-C3-O4 0°; O2-C3-C5-C6 -155°; C11-C12-N13-C14 -5°; C12-N13-C14-C15 -176°	2.00
5	C1-O2-C3-O4 -1°; O2-C3-C5-C6 -18°; C11-C12-N13-C14 -144°; C12-N13-C14-C15 0°	2.10

### COC(=O)c1cccc2ccc(O)cc12

conformer	shape	energy above the lowest (kcal/mol)
1	C1-O2-C3-O4 2°; O2-C3-C5-C6 14°; C11-C12-O13-H24 180°	0.00
2	C1-O2-C3-O4 -2°; O2-C3-C5-C6 -20°; C11-C12-O13-H24 -1°	1.71
3	C1-O2-C3-O4 0°; O2-C3-C5-C6 -155°; C11-C12-O13-H24 180°	1.87
4	C1-O2-C3-O4 1°; O2-C3-C5-C6 -153°; C11-C12-O13-H24 0°	2.74

### COc1ccc2cccc(C3CC3)c2c1

conformer	shape	energy above the lowest (kcal/mol)
1	C1-O2-C3-C4 179°; C9-C10-C11-C12 -105°	0.00
2	C1-O2-C3-C4 -2°; C9-C10-C11-C12 32°	1.82
3	C1-O2-C3-C4 180°; C9-C10-C11-C12 -142°	4.03

### COc1ccc2cccc(F)c2c1

conformer	shape	energy above the lowest (kcal/mol)
1	C1-O2-C3-C4 180°	0.00
2	C1-O2-C3-C4 0°	2.10